**Reaction thermochemistry, computed (gas phase, 298.15 K, from a machine-learned potential, ±0.03 eV)**

{"reaction": "CC(C)N1CCC(Cc2ccccc2)CC1=O + C = CC + CCN1CCC(Cc2ccccc2)CC1=O", "type": "exchange of groups with methane", "reaction_enthalpy_ev": 0.165, "delta_g_ev": 0.108, "log10_k": -1.8}
{"reaction": "CC(C)N1CCC(Cc2ccccc2)CC1=O + ClCl = CC(CCl)N1CCC(Cc2ccccc2)CC1=O + Cl", "type": "chlorination of a saturated carbon", "reaction_enthalpy_ev": -1.277, "delta_g_ev": -1.208, "log10_k": 20.4}
{"reaction": "CC(C)N1CCC(Cc2ccccc2)CC1=O + ClCl = CC(C)N1CCC(C(Cl)c2ccccc2)CC1=O + Cl", "type": "chlorination of a saturated carbon", "reaction_enthalpy_ev": -1.284, "delta_g_ev": -1.250, "log10_k": 21.1}
{"reaction": "CC(C)N1CCC(Cc2ccccc2)CC1=O + C = CC1CCN(C(C)C)C(=O)C1 + Cc1ccccc1", "type": "exchange of groups with methane", "reaction_enthalpy_ev": 0.138, "delta_g_ev": -0.006, "log10_k": 0.1}
{"reaction": "CC(C)N1CCC(F)CC1=O + ClCl = CC(C)(Cl)N1CCC(F)CC1=O + Cl", "type": "chlorination of a saturated carbon", "reaction_enthalpy_ev": -1.164, "delta_g_ev": -1.108, "log10_k": 18.7}
{"reaction": "CC(C)N1CCC(F)CC1=O + ClCl = CC(C)N1CCC(F)(Cl)CC1=O + Cl", "type": "chlorination of a saturated carbon", "reaction_enthalpy_ev": -1.392, "delta_g_ev": -1.346, "log10_k": 22.8}
{"reaction": "CC(C)N1CCC(F)CC1=O + C = CC + CCN1CCC(F)CC1=O", "type": "exchange of groups with methane", "reaction_enthalpy_ev": 0.168, "delta_g_ev": 0.113, "log10_k": -1.9}
{"reaction": "CC(C)N1CCC(N(C)C)CC1=O + ClCl = CC(CCl)N1CCC(N(C)C)CC1=O + Cl", "type": "chlorination of a saturated carbon", "reaction_enthalpy_ev": -1.250, "delta_g_ev": -1.223, "log10_k": 20.7}
{"reaction": "CC(C)N1CCC(N(C)C)CC1=O + C = CC + CCN1CCC(N(C)C)CC1=O", "type": "exchange of groups with methane", "reaction_enthalpy_ev": 0.185, "delta_g_ev": 0.107, "log10_k": -1.8}
{"reaction": "CC(C)N1CCC(N(C)C)CC1=O + ClCl = CN(C)C1CCN(C(C)(C)Cl)C(=O)C1 + Cl", "type": "chlorination of a saturated carbon", "reaction_enthalpy_ev": -1.181, "delta_g_ev": -1.141, "log10_k": 19.3}
{"reaction": "CC(C)N1CCC(N)CC1=O + ClCl = CC(C)N1CC(Cl)C(N)CC1=O + Cl", "type": "chlorination of a saturated carbon", "reaction_enthalpy_ev": -1.351, "delta_g_ev": -1.332, "log10_k": 22.5}
{"reaction": "CC(C)N1CCC(N)CC1=O + ClCl = CC(C)N1CCC(N)(Cl)CC1=O + Cl", "type": "chlorination of a saturated carbon", "reaction_enthalpy_ev": -1.604, "delta_g_ev": -1.562, "log10_k": 26.4}
{"reaction": "CC(C)N1CCC(N)CC1=O + C = CC + CCN1CCC(N)CC1=O", "type": "exchange of groups with methane", "reaction_enthalpy_ev": 0.166, "delta_g_ev": 0.114, "log10_k": -1.9}
{"reaction": "CC(C)N1CCC(S(C)(=O)=O)CC1=O + ClCl = CC(CCl)N1CCC(S(C)(=O)=O)CC1=O + Cl", "type": "chlorination of a saturated carbon", "reaction_enthalpy_ev": -1.267, "delta_g_ev": -1.222, "log10_k": 20.7}
{"reaction": "CC(C)N1CCC(S(C)(=O)=O)CC1=O + C = CC + CCN1CCC(S(C)(=O)=O)CC1=O", "type": "exchange of groups with methane", "reaction_enthalpy_ev": 0.167, "delta_g_ev": 0.107, "log10_k": -1.8}
{"reaction": "CC(C)N1CCC(S(C)(=O)=O)CC1=O + ClCl = CC(C)(Cl)N1CCC(S(C)(=O)=O)CC1=O + Cl", "type": "chlorination of a saturated carbon", "reaction_enthalpy_ev": -1.185, "delta_g_ev": -1.122, "log10_k": 19.0}
{"reaction": "CC(C)N1CCC(S)CC1=O + ClCl = CC(C)N1CCC(S)C(Cl)C1=O + Cl", "type": "chlorination of a saturated carbon", "reaction_enthalpy_ev": -1.141, "delta_g_ev": -1.106, "log10_k": 18.7}
{"reaction": "CC(C)N1CCC(S)CC1=O + C = CC + CCN1CCC(S)CC1=O", "type": "exchange of groups with methane", "reaction_enthalpy_ev": 0.178, "delta_g_ev": 0.119, "log10_k": -2.0}
{"reaction": "CC(C)N1CCC(S)CC1=O + ClCl = CC(C)N1C(=O)CC(S)CC1Cl + Cl", "type": "chlorination of a saturated carbon", "reaction_enthalpy_ev": -1.400, "delta_g_ev": -1.344, "log10_k": 22.7}